**Bond dissociation enthalpies of C=COC(C=CC=O)c1ccccc1, calculated (isolated molecules, 298.15 K, ±0.6 kcal/mol)**

bond,radicals formed,bond dissociation enthalpy (kcal/mol)
C-O,C=C[O] + O=CC=C[CH]c1ccccc1,43.5
C-H,C=CO[C](C=CC=O)c1ccccc1 + [H] (hydrogen atom),75.2
C-C,C=CO[CH]C=CC=O + [c]1ccccc1 (phenyl radical),82.3
C-C,C=CO[CH]c1ccccc1 + [CH]=CC=O,88.5
C-H,C=COC(C=C[C]=O)c1ccccc1 + [H] (hydrogen atom),90.5
C-C,[CH]=CC(OC=C)c1ccccc1 + [CH]=O (formyl radical),98.3
C-O,[CH]=C (vinyl radical) + [O]C(C=CC=O)c1ccccc1,102.1
C-H,C=[C]OC(C=CC=O)c1ccccc1 + [H] (hydrogen atom),110.1
C-H,C=COC(C=[C]C=O)c1ccccc1 + [H] (hydrogen atom),110.4
C-H,C=COC([C]=CC=O)c1ccccc1 + [H] (hydrogen atom),110.7
C-H,C=COC(C=CC=O)c1[c]cccc1 + [H] (hydrogen atom),112.6
C-H,C=COC(C=CC=O)c1c[c]ccc1 + [H] (hydrogen atom),112.8
C-H,C=COC(C=CC=O)c1cc[c]cc1 + [H] (hydrogen atom),113.0
C-H,[CH]=COC(C=CC=O)c1ccccc1 + [H] (hydrogen atom),113.1